Bonds broken and formed (computed, isolated molecules, 298.15 K, bond dissociation enthalpies in kJ/mol, from a machine-learned potential, ±2 kJ/mol)

C=CCCC=CCCl + hydrogen peroxide (OO) → OCCl + C=CCCC=CO: ΔH -224.7 kJ/mol
  broken: C-C in C=CCCC=CCCl 416.4, O-O in hydrogen peroxide (OO) 209.5
  formed: C-O in OCCl 395.7, C-O in C=CCCC=CO 454.9